Geometry (computed, isolated molecules, Å, at the energy minimum)

C#C[C@H](O)[C@@H](O)CC(C)C, C8H14O2

Rotational constants (GHz): 1.956, 0.753, 0.627

24
C8H14O2
C 1.199 -1.202 -1.528
H -2.709 0.282 1.534
H 0.509 -1.249 -2.371
H 3.143 -1.325 -1.465
H 1.519 0.035 0.180
H -2.861 2.034 1.409
H -0.294 0.552 2.472
C 1.129 -2.438 -0.749
H -0.874 2.105 -0.089
C -0.600 -0.005 -0.218
O 1.032 1.182 -1.470
C -2.516 1.141 0.888
C 0.841 0.023 -0.683
H 1.869 1.065 -1.930
H -3.115 1.024 -0.015
H -0.749 -0.890 0.406
C -0.214 1.430 1.828
H 0.840 1.599 1.612
C 1.116 -3.434 -0.070
O 2.492 -1.024 -2.105
H -0.577 2.290 2.391
H 1.093 -4.319 0.516
H -1.238 -0.115 -1.100
C -1.032 1.239 0.557

C#C[C@H](O)[C@H](O)CC=C, C7H10O2

Rotational constants (GHz): 2.751, 0.999, 0.843

19
C7H10O2
C 2.730 1.075 0.664
C 2.047 0.072 0.110
O -2.160 1.062 0.005
H 0.578 -0.276 -1.407
H 3.721 0.928 1.070
H -2.317 -1.898 -3.274
O -0.316 0.143 1.798
C -2.163 -1.439 -2.329
H 2.317 2.075 0.704
H -0.125 -1.532 0.592
C -2.009 -0.908 -1.259
H 0.387 1.252 -0.542
C 0.658 0.202 -0.430
H 2.492 -0.917 0.081
H -1.890 1.425 0.855
H -2.417 -0.831 0.784
C -1.794 -0.303 0.054
H 0.603 0.334 2.012
C -0.343 -0.461 0.512

C#C[C@H](O)[C@@H](O)CC=C, C7H10O2

Rotational constants (GHz): 2.692, 1.006, 0.909

19
C7H10O2
C 2.731 -1.034 -0.128
O -1.000 1.833 0.209
C 1.998 -0.121 -0.764
C -3.442 -0.792 -0.248
H 1.986 -0.116 -1.849
H -0.514 0.608 -1.395
C -2.271 -0.735 0.036
H 3.318 -1.761 -0.669
H 2.760 -1.071 0.953
H -1.930 1.751 -0.024
C -0.849 -0.562 0.375
H -0.978 0.378 2.042
O -0.651 -0.487 1.770
H -0.283 -1.427 0.028
H 1.350 0.899 0.997
H 1.408 1.908 -0.449
C 1.162 0.912 -0.076
C -0.323 0.701 -0.320
H -4.472 -0.882 -0.487

C#C[C@H](O)[C@@H](O)CCCO, C7H12O3

Rotational constants (GHz): 2.304, 0.742, 0.605

22
C7H12O3
C -0.189 -1.674 2.238
C 1.148 3.024 -1.710
H -1.556 1.546 -2.574
C 0.868 -0.270 0.334
H 1.589 3.989 -1.645
H 1.620 -0.560 2.305
H -0.957 0.839 0.030
H 1.309 -1.173 -0.098
H -1.763 -0.890 -1.390
H 1.591 0.537 0.201
O -1.163 0.676 -2.683
C 0.639 -0.463 1.833
H -0.083 -1.830 3.311
H 0.670 -0.102 -2.357
C 0.010 0.619 -1.872
H 0.172 0.430 2.253
C -0.359 0.078 -0.487
O -1.574 -1.524 2.004
C 0.663 1.924 -1.790
O -1.136 -1.096 -0.686
H 0.197 -2.569 1.736
H -1.694 -1.511 1.046

C#C[C@H](O)[C@H](O)CCCl, C6H9ClO2

Rotational constants (GHz): 2.624, 0.674, 0.614

18
C6H9ClO2
H 2.220 2.359 -0.268
H 0.772 -0.984 -1.200
C 2.035 1.296 -0.383
C -1.951 -0.284 0.673
O 0.797 -1.140 0.799
H 0.073 1.447 -1.231
C -2.490 0.150 1.660
H 0.345 -0.764 1.563
C 0.271 -0.506 -0.360
C -1.218 -0.835 -0.481
H -3.002 0.527 2.511
O -1.400 -2.230 -0.590
H 0.117 1.436 0.529
Cl 2.778 0.823 -1.941
H -0.851 -2.628 0.094
H -1.611 -0.399 -1.399
C 0.554 0.985 -0.367
H 2.561 0.746 0.392

C#C[C@H](O)[C@@H](O)CCCl, C6H9ClO2

Rotational constants (GHz): 2.574, 0.673, 0.606

18
C6H9ClO2
H 0.519 1.747 0.802
H -0.021 -1.225 0.451
H 2.035 1.089 2.608
O 1.071 -0.107 -0.915
H -2.083 -2.359 -3.171
H -0.354 0.736 1.952
H 0.939 -0.822 -1.544
C 0.052 -0.201 0.075
H -2.060 0.197 0.220
Cl 1.669 -1.222 2.665
C -1.291 0.189 -0.552
H 2.546 0.292 1.105
C -1.645 -0.804 -1.580
H -0.466 1.527 -1.652
C -1.859 -1.636 -2.427
C 1.756 0.369 1.844
O -1.243 1.496 -1.082
C 0.436 0.734 1.201